# Calculated conformers (isolated molecules, atoms numbered as in the SMILES, hydrogens last, ±0.1 kcal/mol)

## COC(=O)CNC(=O)Cc1ccc(OC)cc1

conformer: shape, relative energy (kcal/mol)
- 1: C1-O2-C3-O4 -1°; O2-C3-C5-N6 179°; C3-C5-N6-C7 171°; C5-N6-C7-O8 2°; N6-C7-C9-C10 -9°, 0.00
- 2: C1-O2-C3-O4 1°; O2-C3-C5-N6 177°; C3-C5-N6-C7 -79°; C5-N6-C7-O8 -15°; N6-C7-C9-C10 -21°, 0.29
- 3: C1-O2-C3-O4 1°; O2-C3-C5-N6 174°; C3-C5-N6-C7 -77°; C5-N6-C7-O8 -14°; N6-C7-C9-C10 -17°, 0.30
- 4: C1-O2-C3-O4 0°; O2-C3-C5-N6 -179°; C3-C5-N6-C7 -172°; C5-N6-C7-O8 -6°; N6-C7-C9-C10 -95°, 0.92

## C=C[C@H](CCl)O/C=C/[N+](=O)[O-]

- 1: C1-C2-C3-C4 -110°; C2-C3-C4-Cl5 175°; C2-C3-O6-C7 -78°; C3-O6-C7-C8 1°; C7-C8-N9-O10 -1°, 0.00
- 2: C1-C2-C3-C4 -112°; C2-C3-C4-Cl5 68°; C2-C3-O6-C7 -76°; C3-O6-C7-C8 1°; C7-C8-N9-O10 -1°, 0.22
- 3: C1-C2-C3-C4 -121°; C2-C3-C4-Cl5 175°; C2-C3-O6-C7 -74°; C3-O6-C7-C8 177°; C7-C8-N9-O10 179°, 0.61
- 4: C1-C2-C3-C4 -124°; C2-C3-C4-Cl5 67°; C2-C3-O6-C7 -68°; C3-O6-C7-C8 179°; C7-C8-N9-O10 180°, 0.71
- 5: C1-C2-C3-C4 -114°; C2-C3-C4-Cl5 74°; C2-C3-O6-C7 -158°; C3-O6-C7-C8 0°; C7-C8-N9-O10 1°, 1.06

## C=C[C@H](CCl)O/C=C\[N+](=O)[O-]

- 1: C1-C2-C3-C4 -122°; C2-C3-C4-Cl5 67°; C2-C3-O6-C7 -68°; C3-O6-C7-C8 -180°; C7-C8-N9-O10 180°, 0.00
- 2: C1-C2-C3-C4 111°; C2-C3-C4-Cl5 65°; C2-C3-O6-C7 -80°; C3-O6-C7-C8 175°; C7-C8-N9-O10 176°, 0.08
- 3: C1-C2-C3-C4 -121°; C2-C3-C4-Cl5 173°; C2-C3-O6-C7 -79°; C3-O6-C7-C8 173°; C7-C8-N9-O10 177°, 0.36

## CC(=O)CCCc1ccc(C#N)cc1

- 1: C1-C2-C4-C5 -169°; C2-C4-C5-C6 63°; C4-C5-C6-C7 53°; C5-C6-C7-C8 -103°, 0.00
- 2: C1-C2-C4-C5 174°; C2-C4-C5-C6 -71°; C4-C5-C6-C7 176°; C5-C6-C7-C8 -83°, 0.31
- 3: C1-C2-C4-C5 -87°; C2-C4-C5-C6 -65°; C4-C5-C6-C7 -66°; C5-C6-C7-C8 -82°, 0.73
- 4: C1-C2-C4-C5 180°; C2-C4-C5-C6 -179°; C4-C5-C6-C7 -62°; C5-C6-C7-C8 -69°, 0.85
- 5: C1-C2-C4-C5 180°; C2-C4-C5-C6 180°; C4-C5-C6-C7 -180°; C5-C6-C7-C8 89°, 1.27